Electron affinities of radicals (computed, isolated molecules, 298.15 K, from a machine-learned potential, ±0.5 kcal/mol)

radical                                  anion                                     electron affinity (kcal/mol)
[CH2]C(=O)OC                             [CH2-]C(=O)OC                             38.5
CN(CCO)C(=O)[CH]Br                       CN(CCO)C(=O)[CH-]Br                       50.4
[CH2]S(=O)(=O)CC(N=O)N(C)C               [CH2-]S(=O)(=O)CC(N=O)N(C)C               58.0
[CH2]S(=O)(=O)c1ccc2nc(C(=O)OC)[nH]c2c1  [CH2-]S(=O)(=O)c1ccc2nc(C(=O)OC)[nH]c2c1  58.3
CN(CC[O])C(=O)CBr                        CN(CC[O-])C(=O)CBr                        61.2
COC(=O)C1=Nc2ccc(S(C)(=O)=O)cc2[N]1      COC(=O)c1nc2ccc(S(C)(=O)=O)cc2[n-]1       95.6